Conformers (computed, isolated molecules, atoms numbered as in the SMILES, hydrogens last, from a machine-learned potential, ±0.004 eV)

**N#C[C@H]1S[C@H]2c3cccnc3C[C@H]2CCC[C@@H]1OC(F)(F)F**

conformer,shape,energy above the lowest (eV)
1,C16-C17-O18-C19 97°; C17-O18-C19-F20 -55°,0.000
2,C16-C17-O18-C19 128°; C17-O18-C19-F20 59°,0.005
3,C16-C17-O18-C19 105°; C17-O18-C19-F20 62°,0.049
4,C16-C17-O18-C19 110°; C17-O18-C19-F20 -60°,0.050

**N#C[C@H]1S[C@H]2c3cccnc3C[C@@H]2CCC[C@H]1OC(F)(F)F**

conformer,shape,energy above the lowest (eV)
1,C16-C17-O18-C19 -127°; C17-O18-C19-F20 -59°,0.000
2,C16-C17-O18-C19 -106°; C17-O18-C19-F20 58°,0.009
3,C16-C17-O18-C19 -104°; C17-O18-C19-F20 -62°,0.012
4,C16-C17-O18-C19 -91°; C17-O18-C19-F20 60°,0.050
5,C16-C17-O18-C19 -129°; C17-O18-C19-F20 -178°,0.050

**N#C[C@H]1S[C@H]2c3cccnc3C[C@@H]2CCC[C@@H]1OC(F)(F)F**

conformer,shape,energy above the lowest (eV)
1,C16-C17-O18-C19 101°; C17-O18-C19-F20 -179°,0.000
2,C16-C17-O18-C19 103°; C17-O18-C19-F20 -177°,0.052
3,C16-C17-O18-C19 160°; C17-O18-C19-F20 -159°,0.124
4,C16-C17-O18-C19 128°; C17-O18-C19-F20 177°,0.138

**CO/C(CC(=O)O)=N/C[SiH3]**

conformer,shape,energy above the lowest (eV)
1,C1-O2-C3-C4 178°; O2-C3-C4-C5 -109°; C3-C4-C5-O6 -117°; C4-C5-O7-H16 -178°; C3-N8-C9-Si10 -107°,0.000
2,C1-O2-C3-C4 -178°; O2-C3-C4-C5 98°; C3-C4-C5-O6 5°; C4-C5-O7-H16 -180°; C3-N8-C9-Si10 -97°,0.008
3,C1-O2-C3-C4 177°; O2-C3-C4-C5 -101°; C3-C4-C5-O6 0°; C4-C5-O7-H16 -180°; C3-N8-C9-Si10 -120°,0.017
4,C1-O2-C3-C4 177°; O2-C3-C4-C5 -96°; C3-C4-C5-O6 -9°; C4-C5-O7-H16 179°; C3-N8-C9-Si10 -170°,0.065